Reaction enthalpies from bond strengths (calculated, isolated molecules, 298.15 K, bond dissociation enthalpies in kJ/mol, ±2 kJ/mol)

CN(C)CC=CC(=O)O + hydrogen, [H][H] → dimethylamine, CNC + CC=CC(=O)O
Broken: N-C in CN(C)CC=CC(=O)O 263.3, H-H in hydrogen, [H][H] 435.4
Formed: N-H in dimethylamine, CNC 392.6, C-H in CC=CC(=O)O 359.4
ΔH = 698.7 - 752.0 = -53.3 kJ/mol

CC(C)CC=NCC#N + chlorine, ClCl → CC(C)CCl + N#CCN=CCl
Broken: C-C in CC(C)CC=NCC#N 386.0, Cl-Cl in chlorine, ClCl 242.0
Formed: C-Cl in CC(C)CCl 357.7, C-Cl in N#CCN=CCl 364.7
ΔH = 628.0 - 722.4 = -94.4 kJ/mol

COc1ncc(F)cn1 + chlorine, ClCl → COc1ncc(F)c(Cl)n1 + hydrogen chloride, Cl
Broken: C-H in COc1ncc(F)cn1 449.0, Cl-Cl in chlorine, ClCl 242.0
Formed: C-Cl in COc1ncc(F)c(Cl)n1 380.9, H-Cl in hydrogen chloride, Cl 431.1
ΔH = 691.0 - 812.0 = -121.0 kJ/mol

CC1CCC(C)C1 + chlorine, ClCl → CC1CCC(Cl)C1 + chloromethane, CCl
Broken: C-C in CC1CCC(C)C1 360.0, Cl-Cl in chlorine, ClCl 242.0
Formed: C-Cl in CC1CCC(Cl)C1 347.1, C-Cl in chloromethane, CCl 349.7
ΔH = 602.0 - 696.8 = -94.8 kJ/mol

O=CCC(=O)CC(=O)O + hydrogen peroxide, OO → O=CCC(=O)CC(=O)OO + water, O
Broken: O-H in O=CCC(=O)CC(=O)O 464.6, O-O in hydrogen peroxide, OO 209.5
Formed: O-O in O=CCC(=O)CC(=O)OO 193.9, H-O in water, O 496.4
ΔH = 674.1 - 690.3 = -16.2 kJ/mol

C=C(C)C1OC1S + chloromethane, CCl → methane, C + C=C(C)C1(Cl)OC1S
Broken: H-C in C=C(C)C1OC1S 396.1, C-Cl in chloromethane, CCl 349.7
Formed: H-C in methane, C 438.0, C-Cl in C=C(C)C1(Cl)OC1S 336.3
ΔH = 745.8 - 774.3 = -28.5 kJ/mol